**Bonds broken and formed (computed, gas phase, 298.15 K, bond dissociation enthalpies in kcal/mol, ±0.5 kcal/mol)**

C#CSc1nnno1 + S (hydrogen sulfide) → C#CS (mercaptoacetylene) + Sc1nnno1
Broken: C-S in C#CSc1nnno1 104.6, S-H in S (hydrogen sulfide) 90.9
Formed: C-S in C#CS (mercaptoacetylene) 107.5, S-H in Sc1nnno1 88.9
ΔH = 195.5 - 196.4 = -0.9 kcal/mol

C#Cc1cc(C)co1 + ClCl (chlorine) → C#Cc1cc(CCl)co1 + Cl (hydrogen chloride)
Broken: C-H in C#Cc1cc(C)co1 91.1, Cl-Cl in ClCl (chlorine) 57.8
Formed: C-Cl in C#Cc1cc(CCl)co1 72.4, H-Cl in Cl (hydrogen chloride) 103.0
ΔH = 148.9 - 175.4 = -26.5 kcal/mol

C#Cc1cc(NN)ns1 + ClCl (chlorine) → C#CCl (chloroacetylene) + NNc1cc(Cl)sn1
Broken: C-C in C#Cc1cc(NN)ns1 142.5, Cl-Cl in ClCl (chlorine) 57.8
Formed: C-Cl in C#CCl (chloroacetylene) 109.6, C-Cl in NNc1cc(Cl)sn1 96.7
ΔH = 200.3 - 206.3 = -6.0 kcal/mol